Conformers (calculated, isolated molecules, atoms numbered as in the SMILES, hydrogens last, from a machine-learned potential, ±0.4 kJ/mol)

C[S@](=O)C1C=COC=C1:

conformer	shape	ΔE (kJ/mol)
1	C1-S2-C4-C5 57°	0.00
2	C1-S2-C4-C5 173°	5.01
3	C1-S2-C4-C5 61°	8.31

CSC1C=COC=C1:

conformer	shape	ΔE (kJ/mol)
1	C1-S2-C3-C4 -61°	0.00
2	C1-S2-C3-C4 -78°	11.56

O=C(O)C1C=COC=C1:

conformer	shape	ΔE (kJ/mol)
1	O1-C2-O3-H10 -1°; O1-C2-C4-C5 6°	0.00
2	O1-C2-O3-H10 180°; O1-C2-C4-C5 118°	13.00
3	O1-C2-O3-H10 -179°; O1-C2-C4-C5 -116°	23.39

O=CC1C=COC=C1:

conformer	shape	ΔE (kJ/mol)
1	O1-C2-C3-C4 -124°	0.00
2	O1-C2-C3-C4 10°	3.32

OCC1C=COC=C1:

conformer	shape	ΔE (kJ/mol)
1	H9-O1-C2-C3 47°; O1-C2-C3-C4 60°	0.00
2	H9-O1-C2-C3 74°; O1-C2-C3-C4 -62°	2.82
3	H9-O1-C2-C3 174°; O1-C2-C3-C4 -65°	2.88
4	H9-O1-C2-C3 180°; O1-C2-C3-C4 61°	9.10

Br[C@H]1C=CCC[C@H]1c1ccncc1:

conformer	shape	ΔE (kJ/mol)
1	C6-C7-C8-C9 -157°	0.00
2	C6-C7-C8-C9 -91°	9.16